Conformers, computed (isolated molecules, atoms numbered as in the SMILES, hydrogens last, machine-learned potential, ±0.4 kJ/mol):

C#C/C(=N\O)n1nnc([C@@H](C)[C@@H](N(C)CF)P(C)C)c1C#N:

conformer  shape                                                                                                energy above the lowest (kJ/mol)
1          C3-N4-O5-H24 -178°; C2-C3-N6-N7 -31°; N8-C9-C10-C11 -177°; C9-C10-C12-N13 144°; C10-C12-N13-C14 57°  0.0
2          C3-N4-O5-H24 -180°; C2-C3-N6-N7 -130°; N8-C9-C10-C11 -70°; C9-C10-C12-N13 62°; C10-C12-N13-C14 -90°  2.1
3          C3-N4-O5-H24 179°; C2-C3-N6-N7 30°; N8-C9-C10-C11 -72°; C9-C10-C12-N13 123°; C10-C12-N13-C14 56°     3.6
4          C3-N4-O5-H24 180°; C2-C3-N6-N7 1°; N8-C9-C10-C11 153°; C9-C10-C12-N13 -78°; C10-C12-N13-C14 54°      4.1
5          C3-N4-O5-H24 179°; C2-C3-N6-N7 10°; N8-C9-C10-C11 107°; C9-C10-C12-N13 42°; C10-C12-N13-C14 -129°    7.3

C#C/C(=N\O)n1nnc([C@@H](C)[C@H](N(C)CF)P(C)C)c1C#N:

conformer  shape                                                                                                energy above the lowest (kJ/mol)
1          C3-N4-O5-H24 -179°; C2-C3-N6-N7 1°; N8-C9-C10-C11 -25°; C9-C10-C12-N13 -51°; C10-C12-N13-C14 -52°    0.0
2          C3-N4-O5-H24 179°; C2-C3-N6-N7 25°; N8-C9-C10-C11 118°; C9-C10-C12-N13 170°; C10-C12-N13-C14 -34°    6.3
3          C3-N4-O5-H24 179°; C2-C3-N6-N7 22°; N8-C9-C10-C11 118°; C9-C10-C12-N13 -180°; C10-C12-N13-C14 137°   6.9
4          C3-N4-O5-H24 -180°; C2-C3-N6-N7 -12°; N8-C9-C10-C11 118°; C9-C10-C12-N13 169°; C10-C12-N13-C14 108°  8.9
5          C3-N4-O5-H24 -180°; C2-C3-N6-N7 -8°; N8-C9-C10-C11 116°; C9-C10-C12-N13 -172°; C10-C12-N13-C14 130°  10.5

C#C/C(=N/OCO)c1c(CCO)ncnc1C(F)(F)S:

conformer  shape                                                                                                                           energy above the lowest (kJ/mol)
1          C3-N4-O5-C6 -157°; N4-O5-C6-O7 78°; O5-C6-O7-H24 62°; C2-C3-C8-C9 -103°; C8-C9-C10-C11 -147°; hydrogen bond O7-H···O12 1.92 Å   0.0
2          C3-N4-O5-C6 -173°; N4-O5-C6-O7 70°; O5-C6-O7-H24 -75°; C2-C3-C8-C9 -100°; C8-C9-C10-C11 168°; hydrogen bond O12-H···N13 2.14 Å  2.4
3          C3-N4-O5-C6 166°; N4-O5-C6-O7 -71°; O5-C6-O7-H24 79°; C2-C3-C8-C9 93°; C8-C9-C10-C11 126°; hydrogen bond O12-H···O7 2.05 Å      2.5
4          C3-N4-O5-C6 166°; N4-O5-C6-O7 -70°; O5-C6-O7-H24 78°; C2-C3-C8-C9 93°; C8-C9-C10-C11 127°; hydrogen bond O12-H···O7 2.04 Å      2.7
5          C3-N4-O5-C6 161°; N4-O5-C6-O7 -157°; O5-C6-O7-H24 62°; C2-C3-C8-C9 97°; C8-C9-C10-C11 139°; hydrogen bond O7-H···O12 1.93 Å     7.3

C#C/C(=N\OCO)c1c(CCO)ncnc1C(F)(F)S:

conformer  shape                                                                                                                                                          energy above the lowest (kJ/mol)
1          C3-N4-O5-C6 -166°; N4-O5-C6-O7 74°; O5-C6-O7-H24 -80°; C2-C3-C8-C9 110°; C8-C9-C10-C11 105°; hydrogen bond O7-H···O12 1.90 Å; hydrogen bond O12-H···N4 2.03 Å  0.0
2          C3-N4-O5-C6 170°; N4-O5-C6-O7 -75°; O5-C6-O7-H24 -68°; C2-C3-C8-C9 -73°; C8-C9-C10-C11 -167°; hydrogen bond O12-H···N13 2.13 Å                                 13.6
3          C3-N4-O5-C6 -173°; N4-O5-C6-O7 71°; O5-C6-O7-H24 69°; C2-C3-C8-C9 109°; C8-C9-C10-C11 103°; hydrogen bond O12-H···N4 2.13 Å                                    15.6
4          C3-N4-O5-C6 -170°; N4-O5-C6-O7 76°; O5-C6-O7-H24 68°; C2-C3-C8-C9 103°; C8-C9-C10-C11 -167°; hydrogen bond O12-H···N13 2.13 Å                                  16.9

C#C/C(=N/c1ncns1)[C@@H]1CC[C@H]2[C@H]1CCCN2CCO:

conformer  shape                                                                                                                                                                 energy above the lowest (kJ/mol)
1          C3-N4-C5-N6 57°; C2-C3-C10-C11 70°; C17-N18-C19-C20 81°; N18-C19-C20-O21 54°; C19-C20-O21-H41 -39°; hydrogen bond O21-H···N18 2.21 Å                                  0.0
2          C3-N4-C5-N6 61°; C2-C3-C10-C11 61°; C17-N18-C19-C20 80°; N18-C19-C20-O21 55°; C19-C20-O21-H41 -39°; hydrogen bond O21-H···N18 2.22 Å                                  0.5
3          C3-N4-C5-N6 -69°; C2-C3-C10-C11 54°; C17-N18-C19-C20 -63°; N18-C19-C20-O21 86°; C19-C20-O21-H41 178°; C12 on C13 equatorial; C10 on C14 equatorial; C19 on N18 axial  4.2

C#CC(=O)[C@@H](C)[C@]1(N(C)c2nnsc2C(C)=O)NCC[C@@H]1[N+](=O)[O-]:

conformer  shape                                                                                                                            energy above the lowest (kJ/mol)
1          C2-C3-C5-C6 140°; C3-C5-C7-N8 39°; C5-C7-N8-C9 -95°; C7-N8-C10-N11 -24°; S13-C14-C15-C16 -27°                                    0.0
2          C2-C3-C5-C6 114°; C3-C5-C7-N8 43°; C5-C7-N8-C9 -110°; C7-N8-C10-N11 -33°; S13-C14-C15-C16 -28°                                   0.5
3          C2-C3-C5-C6 77°; C3-C5-C7-N8 -80°; C5-C7-N8-C9 85°; C7-N8-C10-N11 39°; S13-C14-C15-C16 29°; hydrogen bond N18-H···N11 2.12 Å     5.8
4          C2-C3-C5-C6 -62°; C3-C5-C7-N8 35°; C5-C7-N8-C9 -132°; C7-N8-C10-N11 34°; S13-C14-C15-C16 9°                                      10.6
5          C2-C3-C5-C6 124°; C3-C5-C7-N8 109°; C5-C7-N8-C9 -82°; C7-N8-C10-N11 -21°; S13-C14-C15-C16 -14°; hydrogen bond N18-H···O4 2.23 Å  17.1